## Acidities, computed (gas phase, 298.15 K, ±0.5 kcal/mol)

### O=C(OCS)C(O)S

ion formed: atom; deprotonation enthalpy (kcal/mol)
O=C(OCS)C(O)[S-]: S; 335.0
O=C(OC[S-])C(O)S: S; 337.1
O=C(OCS)[C-](O)S: C; 353.7

### O=CC(O)C(=O)OCF

O=C[C-](O)C(=O)OCF: C; 329.6
O=CC([O-])C(=O)OCF: O; 349.1

### O=CCOC(=O)C(O)S

O=CCOC(=O)C(O)[S-]: S; 331.9
O=C[CH-]OC(=O)C(O)S: C; 348.9
O=CCOC(=O)[C-](O)S: C; 351.3

### NC(CO)OP(=O)(O)O

NC(CO)OP(=O)([O-])O: O; 323.7

### NC(O)COP(=O)(O)O

NC(O)COP(=O)([O-])O: O; 321.5

### O=P(O)(O)OC(F)CO

O=P([O-])(O)OC(F)CO: O; 315.4

### O=P(O)(O)OC(O)CO

O=P([O-])(O)OC(O)CO: O; 321.0

### O=P(O)(O)OC(S)CO

O=P([O-])(O)OC(S)CO: O; 318.8
O=P(O)(O)OC([S-])CO: S; 327.4

### C#Cc1ccnc(O)c1

C#Cc1ccnc([O-])c1: O; 343.4
[C-]#Cc1ccnc(O)c1: C; 363.8

### CCc1ccnc(O)c1

CCc1ccnc([O-])c1: O; 349.0

### COc1ccnc(O)c1

COc1ccnc([O-])c1: O; 348.2

### CSc1ccnc(O)c1

CSc1ccnc([O-])c1: O; 345.4